# Conformers of CNCSc1ccccc1 (computed, isolated molecules, atoms numbered as in the SMILES, hydrogens last, from a machine-learned potential, ±0.4 kJ/mol)

conformer	shape	relative energy (kJ/mol)
1	C1-N2-C3-S4 61°; N2-C3-S4-C5 61°; C3-S4-C5-C6 74°	0.00
2	C1-N2-C3-S4 61°; N2-C3-S4-C5 -90°; C3-S4-C5-C6 125°	4.86
3	C1-N2-C3-S4 170°; N2-C3-S4-C5 80°; C3-S4-C5-C6 -25°	8.77
4	C1-N2-C3-S4 64°; N2-C3-S4-C5 176°; C3-S4-C5-C6 -88°	10.36
5	C1-N2-C3-S4 174°; N2-C3-S4-C5 -69°; C3-S4-C5-C6 110°	13.78